Computed tautomers (isolated molecules, 298.15 K, ±0.5 kcal/mol)

tautomer A	tautomer B	ΔH (A to B) (kcal/mol)	ΔG (A to B) (kcal/mol)	B at equilibrium (%)
C=CCCC(CN)C(=O)O	C=CCCC(CN)=C(O)O	19.7	19.7	<1
CC(=O)Oc1ccc(OC(C)=O)s1	C=C(O)Oc1ccc(OC(C)=O)s1	26.1	26.4	<1
CC(=O)Oc1ccc(OC(C)=O)s1	C=C(O)Oc1ccc(OC(=C)O)s1	53.8	54.7	<1
C#CCC(C=C)OC(C)=O	C#CCC(C=C)OC(=C)O	26.3	27.0	<1
COC1CCCC1C=O	COC1CCCC1=CO	5.2	5.8	<1
CC(=O)NC1CCCC1N(C)C	C=C(O)NC1CCCC1N(C)C	24.8	25.8	<1
CC(=O)NC1CCCC1N(C)C	CC(O)=NC1CCCC1N(C)C	10.1	11.4	<1
CC(=O)OC1CC1C=O	C=C(O)OC1CC1C=O	26.3	27.1	<1
CC(=O)OC1CC1C=O	CC(=O)OC1CC1=CO	16.4	17.1	<1
CC(=O)OC1CC1C=O	C=C(O)OC1CC1=CO	45.7	46.4	<1